Calculated positions (bohr) and forces (hartree/bohr, ±0.00018), distorted molecules. Atoms in the order of the SMILES, hydrogens last

C#CC/C=C\C=C/CC(C)=O

Energy above the relaxed shape: 0.2287 hartree

atom	x (bohr)	y (bohr)	z (bohr)	Fx (hartree/bohr)	Fy (hartree/bohr)	Fz (hartree/bohr)
C1	-0.492	2.968	-4.686	-0.0403	-0.0123	0.0783
C2	-1.724	2.557	-2.676	0.0444	0.0060	-0.0936
C3	-3.165	1.957	-0.429	0.1544	0.0163	0.0311
C4	-1.785	3.401	1.790	-0.0354	0.0401	-0.0086
C5	-1.072	2.393	3.984	0.0332	0.0024	0.0381
C6	-0.688	-0.654	4.714	-0.1427	0.2357	0.1154
C7	0.537	-1.846	3.248	0.0057	-0.2488	0.0392
C8	1.616	-1.734	1.046	0.1945	0.1400	-0.0917
C9	1.038	-3.035	-1.170	0.0673	-0.0212	-0.0771
C10	2.977	-3.315	-3.624	-0.1096	0.1379	0.0457
O11	-0.907	-4.019	-1.393	-0.0941	-0.0450	-0.0082
H12	0.819	3.492	-6.144	-0.0075	-0.0024	0.0040
H13	-3.036	0.143	0.252	-0.0027	-0.0514	-0.0029
H14	-4.839	2.589	-0.385	-0.1312	0.0452	-0.0066
H15	-1.984	5.601	1.707	0.0079	-0.0433	-0.0012
H16	-0.445	3.947	5.510	-0.0127	-0.0434	-0.0308
H17	-1.933	-0.628	6.394	0.0227	-0.0340	-0.0069
H18	0.477	-4.150	3.898	0.0053	0.0511	-0.0131
H19	1.935	0.474	0.394	-0.0171	-0.0432	0.0077
H20	3.849	-1.827	1.466	-0.0377	-0.0114	-0.0130
H21	1.797	-3.881	-5.047	-0.0217	-0.0276	-0.0338
H22	3.382	-1.273	-4.025	0.0082	-0.0179	0.0005
H23	4.429	-4.231	-3.108	0.1091	-0.0727	0.0278

Bond to hydrogen, length, relaxed length, force on H away from its neighbour:
C1–H12 2.030 2.006 -0.0083
C3–H13 1.942 2.059 0.0468
C3–H14 1.790 2.063 0.1385
C4–H15 2.211 2.047 -0.0438
C5–H16 2.266 2.051 -0.0540
C6–H17 2.091 2.048 -0.0195
C7–H18 2.395 2.047 -0.0529
C8–H19 2.324 2.062 -0.0455
C8–H20 2.274 2.070 -0.0390
C10–H21 1.933 2.050 0.0462
C10–H22 2.120 2.059 -0.0158
C10–H23 1.793 2.060 0.1335

COC(=O)COC(=O)Cc1ccncc1

Energy above the relaxed shape: 0.0803 hartree

atom	x (bohr)	y (bohr)	z (bohr)	Fx (hartree/bohr)	Fy (hartree/bohr)	Fz (hartree/bohr)
C1	-3.717	-1.660	2.795	0.0177	0.0480	-0.0551
O2	-1.085	-0.702	2.684	-0.0375	0.0042	0.0090
C3	0.197	-1.392	4.665	0.0329	-0.0398	0.0105
O4	-0.493	-2.886	6.296	0.0075	0.0319	-0.0163
C5	2.990	-0.491	4.436	-0.0320	0.0077	0.0757
O6	3.529	0.643	2.183	0.0027	0.1156	0.0861
C7	3.762	-0.594	0.295	-0.0237	-0.1997	-0.1034
O8	3.659	-3.046	0.479	0.0128	0.0782	-0.0188
C9	3.567	0.697	-2.246	0.0777	-0.0253	0.0039
C10	0.963	0.929	-3.079	-0.0099	0.1085	0.0350
C11	-0.464	-0.931	-3.995	0.0179	-0.0485	-0.0236
C12	-2.961	-0.490	-4.520	-0.0025	0.0585	0.0221
N13	-4.146	1.720	-4.047	0.0148	-0.0245	-0.0119
C14	-2.667	3.572	-3.188	-0.0557	0.0439	0.0202
C15	-0.216	3.450	-2.594	0.0473	-0.0681	-0.0086
H16	-3.632	-3.589	2.525	0.0002	-0.0412	-0.0046
H17	-4.662	-1.225	4.493	-0.0057	0.0107	0.0182
H18	-4.490	-0.703	1.061	-0.0015	-0.0119	0.0231
H19	4.079	-2.094	5.067	0.0104	-0.0034	-0.0125
H20	3.230	1.018	5.921	-0.0013	-0.0141	-0.0161
H21	4.766	2.395	-1.898	-0.0204	0.0007	-0.0172
H22	4.677	-0.581	-3.571	-0.0129	0.0162	0.0157
H23	0.514	-2.741	-4.441	-0.0157	0.0116	0.0059
H24	-4.148	-1.806	-5.207	-0.0336	-0.0497	-0.0241
H25	-3.775	5.285	-2.654	0.0125	-0.0101	-0.0096
H26	0.860	4.935	-1.694	-0.0020	0.0005	-0.0037

Bond to hydrogen, length, relaxed length, force on H away from its neighbour:
C1–H16 1.950 2.054 0.0414
C1–H17 1.991 2.054 0.0206
C1–H18 2.126 2.049 -0.0237
C5–H19 2.038 2.054 0.0044
C5–H20 2.131 2.052 -0.0214
C9–H21 2.108 2.054 -0.0139
C9–H22 2.150 2.054 -0.0260
C11–H23 2.105 2.044 -0.0185
C12–H24 1.901 2.046 0.0641
C14–H25 2.109 2.045 -0.0172
C15–H26 2.043 2.042 -0.0023

NC(=O)CSCc1ccc(N)cc1

Energy above the relaxed shape: 0.0725 hartree

atom	x (bohr)	y (bohr)	z (bohr)	Fx (hartree/bohr)	Fy (hartree/bohr)	Fz (hartree/bohr)
N1	-1.169	3.749	1.849	0.0007	0.0004	-0.0007
C2	0.760	2.967	3.339	-0.0002	0.0001	-0.0002
O3	0.467	1.949	5.379	0.0000	-0.0001	0.0001
C4	3.417	3.606	2.429	-0.0003	0.0008	0.0003
S5	3.974	3.898	-0.917	0.0001	0.0002	-0.0001
C6	4.047	0.577	-1.824	-0.0003	0.0002	-0.0003
C7	1.554	-0.735	-1.564	-0.0007	0.0023	-0.0036
C8	1.021	-2.233	0.529	-0.0005	-0.0046	0.0044
C9	-1.347	-3.314	0.861	0.0337	0.0096	-0.0051
C10	-3.248	-2.934	-0.924	0.0928	0.0160	0.0178
N11	-5.373	-3.821	-0.070	-0.1625	0.0299	-0.1351
C12	-2.717	-1.450	-3.046	-0.0124	-0.0050	-0.0001
C13	-0.352	-0.371	-3.351	0.0041	-0.0015	0.0030
H14	-2.897	3.106	2.298	-0.0005	-0.0001	0.0002
H15	-0.795	4.118	0.022	-0.0001	-0.0001	0.0006
H16	4.696	2.222	3.250	0.0003	-0.0004	0.0001
H17	3.902	5.443	3.231	-0.0001	-0.0003	-0.0002
H18	5.500	-0.353	-0.702	0.0002	-0.0001	0.0001
H19	4.679	0.609	-3.785	0.0000	0.0000	0.0002
H20	2.457	-2.533	1.956	0.0007	0.0003	-0.0002
H21	-1.729	-4.437	2.525	-0.0007	0.0010	0.0001
H22	-5.735	-5.428	0.592	0.0116	-0.0688	0.0393
H23	-6.657	-4.202	-2.148	0.0356	0.0207	0.0798
H24	-4.174	-1.139	-4.449	-0.0011	-0.0002	-0.0002
H25	0.018	0.792	-4.994	-0.0005	-0.0002	-0.0002

Bond to hydrogen, length, relaxed length, force on H away from its neighbour:
N1–H14 1.898 1.898 0.0005
N1–H15 1.901 1.901 -0.0006
C4–H16 2.056 2.056 0.0005
C4–H17 2.062 2.062 -0.0004
C6–H18 2.058 2.058 0.0002
C6–H19 2.061 2.061 -0.0002
C8–H20 2.047 2.047 0.0003
C9–H21 2.044 2.044 -0.0003
N11–H22 1.775 1.900 0.0746
N11–H23 2.472 1.902 -0.0888
C12–H24 2.046 2.046 0.0009
C13–H25 2.047 2.047 0.0000

O=C/C(O)=C\C(=O)CB(O)O

Energy above the relaxed shape: 0.0369 hartree

atom	x (bohr)	y (bohr)	z (bohr)	Fx (hartree/bohr)	Fy (hartree/bohr)	Fz (hartree/bohr)
O1	4.849	-3.713	4.830	0.0001	-0.0002	-0.0001
C2	3.602	-2.867	3.099	-0.0002	0.0002	0.0003
C3	2.562	-0.256	3.385	0.0002	0.0002	0.0004
O4	3.188	0.814	5.584	0.0000	0.0000	-0.0001
C5	1.137	1.014	1.691	-0.0002	-0.0010	0.0010
C6	0.323	0.052	-0.785	0.0000	0.0101	-0.0011
O7	0.867	-2.062	-1.571	-0.0022	-0.0058	-0.0028
C8	-1.269	1.785	-2.378	-0.0040	-0.0244	-0.0048
B9	-3.763	0.139	-3.505	-0.0137	0.2688	0.0441
O10	-5.890	1.775	-3.985	0.0137	-0.0356	-0.0017
O11	-3.802	-2.062	-3.925	-0.0008	-0.1958	-0.0366
H12	3.205	-3.902	1.365	0.0000	0.0001	-0.0001
H13	4.200	-0.435	6.476	0.0001	-0.0001	0.0001
H14	0.547	2.901	2.209	0.0001	-0.0003	-0.0003
H15	-1.665	3.559	-1.414	-0.0054	-0.0027	-0.0013
H16	-0.137	2.240	-4.051	-0.0007	-0.0009	-0.0003
H17	-5.761	3.532	-3.595	0.0086	-0.0044	0.0025
H18	-2.197	-2.816	-3.490	0.0043	-0.0082	0.0007

Bond to hydrogen, length, relaxed length, force on H away from its neighbour:
C2–H12 2.058 2.058 0.0000
O4–H13 1.838 1.838 0.0002
C5–H14 2.044 2.044 -0.0004
C8–H15 2.057 2.057 -0.0019
C8–H16 2.071 2.071 -0.0003
O10–H17 1.804 1.804 -0.0031
O11–H18 1.826 1.826 0.0073